Tautomers, calculated (isolated molecules, 298.15 K, ±2 kJ/mol)

tautomer A: tautomer B, ΔH (A to B) (kJ/mol), ΔG (A to B) (kJ/mol)
- NC(=C(O)OCBr)C(F)(F)F: NC(C(=O)OCBr)C(F)(F)F, -92.4, -91.8
- N=C(C(O)OCBr)C(F)(F)F: NC(C(=O)OCBr)C(F)(F)F, -83.2, -83.9